## Geometry and vibrations (calculated, gas phase, Å, at the energy minimum)

### CC(=O)NCC(=O)OCF, C5H8FNO3

Vibrational wavenumbers, cm⁻¹: 24, 47, 54, 79, 102, 121, 172, 253, 292, 365, 440, 465, 548, 613, 624, 637, 711, 888, 996, 1013, 1024, 1062, 1070, 1097, 1185, 1193, 1220, 1246, 1274, 1320, 1395, 1416, 1466, 1481, 1490, 1500, 1523, 1555, 1745, 1822, 3055, 3060, 3089, 3109, 3144, 3153, 3186, 3642
Zero-point energy: 3.779 eV
Entropy at 298.15 K (vibrations below 60 cm^-1 counted as 60): 444.1 J/(mol K)
Rotational constants (GHz): 4.289, 0.501, 0.469

18
CC(=O)NCC(=O)OCF
H 4.1448 -0.2079 -0.6316
C -3.4247 0.7685 1.1166
C 2.0641 -0.2589 -1.0367
H -4.1310 1.5463 0.8495
F -4.0495 -0.4396 1.0315
H 3.2386 -1.1852 0.5436
H -0.1308 1.3467 -0.9363
C -0.2520 0.3097 -0.6204
O -1.0143 -0.2316 1.5943
H -0.6773 -0.2226 -1.4734
H 3.5309 -1.7874 -1.0979
C -1.2298 0.2501 0.5168
N 0.9955 -0.2616 -0.2006
O 1.9971 0.2287 -2.1518
O -2.4018 0.8251 0.1579
C 3.3184 -0.9017 -0.5032
H -3.0206 0.8757 2.1182
H 1.0421 -0.6545 0.7232

### CC(=O)NCC(=O)OCN(C)C, C7H14N2O3

Vibrational wavenumbers, cm⁻¹: 22, 29, 48, 70, 70, 75, 150, 171, 193, 215, 233, 241, 291, 332, 403, 449, 464, 474, 559, 591, 631, 641, 713, 851, 887, 957, 999, 1017, 1025, 1042, 1062, 1078, 1120, 1126, 1179, 1192, 1236, 1242, 1245, 1280, 1364, 1365, 1385, 1408, 1439, 1447, 1473, 1482, 1490, 1491, 1501, 1503, 1510, 1515, 1532, 1554, 1739, 1779, 2996, 2998, 3056, 3059, 3086, 3088, 3088, 3088, 3128, 3130, 3144, 3150, 3152, 3634
Zero-point energy: 5.975 eV
Entropy at 298.15 K (vibrations below 60 cm^-1 counted as 60): 506.5 J/(mol K)
Rotational constants (GHz): 2.593, 0.322, 0.305

26
CC(=O)NCC(=O)OCN(C)C
H -0.6398 0.0847 1.7511
C 0.1704 -3.4762 -1.3757
O -1.6502 2.2640 3.0603
H 1.1126 -3.6871 -0.8729
C -0.8722 -2.0491 -3.0163
H 1.8743 -1.4943 -1.1955
H -1.7063 -1.7790 -2.3592
H -1.1595 -2.9224 -3.5986
O 1.5957 0.9073 -0.2355
N 0.1170 2.0393 1.6893
C -0.4414 0.8873 1.0391
H -0.6866 -1.2243 -3.7019
C 0.9387 -1.2283 -1.6803
H 1.0677 4.1018 2.8264
H 1.0223 2.3483 1.3796
C 0.5260 0.3936 -0.0058
H -0.1153 -4.3535 -1.9529
H -1.3954 1.1197 0.5634
H 0.3147 3.6257 4.3608
O 0.0526 -0.6741 -0.6368
H -0.5994 -3.2928 -0.6179
N 0.3436 -2.3512 -2.2794
C -0.5563 2.6569 2.6891
C 0.1289 3.8464 3.3122
H 1.1049 -0.4391 -2.4087
H -0.5470 4.6964 3.2662

### CC(=O)NCC(=O)OCS(C)(=O)=O, C6H11NO5S

Vibrational wavenumbers, cm⁻¹: 48, 56, 70, 86, 98, 122, 126, 205, 208, 228, 253, 284, 320, 349, 378, 428, 458, 480, 489, 525, 594, 609, 659, 705, 735, 783, 851, 876, 958, 988, 1004, 1016, 1055, 1066, 1095, 1144, 1177, 1237, 1274, 1278, 1322, 1349, 1368, 1375, 1382, 1407, 1449, 1458, 1463, 1471, 1480, 1496, 1542, 1745, 1823, 3052, 3054, 3088, 3091, 3134, 3150, 3162, 3163, 3168, 3176, 3651
Zero-point energy: 5.042 eV
Entropy at 298.15 K (vibrations below 60 cm^-1 counted as 60): 500.3 J/(mol K)
Rotational constants (GHz): 1.065, 0.572, 0.456

24
CC(=O)NCC(=O)OCS(C)(=O)=O
N 1.3194 -1.7792 0.5589
H 0.5094 -3.3732 -1.2884
C -0.5371 2.1952 -1.1191
O -3.0467 2.2434 -0.4002
C 1.7031 -0.7738 1.5168
C 1.1592 -1.3834 -0.7382
S -1.9346 1.3423 -0.4759
H 2.6795 -0.3648 1.2740
H 0.9336 -2.2925 -2.6380
H -2.4263 0.6226 1.6740
O 1.5432 -0.2812 -1.0953
O -2.0619 0.0864 -1.1552
C 0.7452 0.4018 1.5742
H 0.7772 -2.5611 0.8793
C 0.4732 -2.3504 -1.6566
H -0.5659 -2.0317 -1.7448
O 1.0517 1.5271 1.8470
H -0.3684 3.0888 -0.5248
H 0.3235 1.5300 -1.1184
C -1.5072 1.0016 1.2341
H -1.1874 1.9239 1.7129
O -0.5213 -0.0060 1.3157
H -0.8120 2.4591 -2.1384
H 1.7504 -1.2249 2.5065

### CC(=O)NCOC(=O)CC#N, C6H8N2O3

Vibrational wavenumbers, cm⁻¹: 14, 25, 47, 70, 87, 129, 143, 234, 310, 338, 346, 416, 457, 514, 548, 606, 621, 659, 742, 866, 912, 940, 961, 1006, 1014, 1060, 1122, 1177, 1212, 1236, 1280, 1341, 1380, 1406, 1444, 1452, 1478, 1485, 1497, 1545, 1774, 1805, 2314, 3059, 3079, 3118, 3124, 3137, 3166, 3201, 3653
Zero-point energy: 3.939 eV
Entropy at 298.15 K (vibrations below 60 cm^-1 counted as 60): 459.5 J/(mol K)
Rotational constants (GHz): 2.553, 0.485, 0.460

19
CC(=O)NCOC(=O)CC#N
H -3.4618 1.1338 -2.0753
C 2.9737 0.7964 2.3734
H -2.2645 2.1290 -1.2532
H 2.7945 0.9897 0.2930
N 3.2153 1.2626 3.4018
C -0.1769 -1.4753 -0.4611
C -1.6980 0.1030 -1.5113
N -1.2427 -0.5468 -0.3890
H -0.2937 -2.2435 0.2963
O 1.1208 -0.8553 -0.2689
H 3.4434 -0.5436 0.8310
H -1.5451 -0.2478 0.5205
O 0.5247 -0.4568 1.8643
C 2.7036 0.2223 1.0606
C 1.3227 -0.3935 0.9678
H -3.2623 1.0124 -0.3111
H -0.1319 -1.8863 -1.4616
C -2.7474 1.1529 -1.2585
O -1.2745 -0.1532 -2.6187